## Computed electron affinities of radicals (gas phase, 298.15 K, from a machine-learned potential, ±2 kJ/mol)

radical                                   anion                                      electron affinity (kJ/mol)
CCC[N]C(=O)CBr                            CCC[N-]C(=O)CBr                            291.5
CCCNC(=O)[CH]Br                           CCCNC(=O)[CH-]Br                           176.6
[O]CCc1cccc(Br)c1                         [O-]CCc1cccc(Br)c1                         218.7
[CH2]C(=O)c1cc(Cc2ccccc2)oc1[N+](=O)[O-]  [CH2-]C(=O)c1cc(Cc2ccccc2)oc1[N+](=O)[O-]  232.5
CC(C)C[N]C(=O)c1cccc(C(C)C)c1             CC(C)C[N-]C(=O)c1cccc(C(C)C)c1             282.6
FC(F)COCOC[S]                             FC(F)COCOC[S-]                             253.3